**Computed effects of one substituent (isolated molecules, 298.15 K, machine-learned potential, ±0.02 eV)**

Bond dissociation enthalpy

{"substituent": "isopropyl", "molecule": "CC(C)C(O)C(=O)OCC(N)=O", "product": "CC(C)C(O)C(=O)O[CH]C(N)=O + [H]", "bond_dissociation_enthalpy_ev": 4.055}
{"substituent": "ethyl", "molecule": "CCC(O)C(=O)OCC(N)=O", "product": "CCC(O)C(=O)O[CH]C(N)=O + [H]", "bond_dissociation_enthalpy_ev": 4.056}
{"substituent": "benzyl", "molecule": "NC(=O)COC(=O)C(O)Cc1ccccc1", "product": "NC(=O)[CH]OC(=O)C(O)Cc1ccccc1 + [H]", "bond_dissociation_enthalpy_ev": 4.073}
{"substituent": "ethynyl", "molecule": "C#CC(O)C(=O)OCC(N)=O", "product": "C#CC(O)C(=O)O[CH]C(N)=O + [H]", "bond_dissociation_enthalpy_ev": 4.082}
{"substituent": "trifluoromethyl", "molecule": "NC(=O)COC(=O)C(O)C(F)(F)F", "product": "NC(=O)[CH]OC(=O)C(O)C(F)(F)F + [H]", "bond_dissociation_enthalpy_ev": 4.113}
{"substituent": "fluoro", "molecule": "NC(=O)COC(=O)C(O)F", "product": "NC(=O)[CH]OC(=O)C(O)F + [H]", "bond_dissociation_enthalpy_ev": 4.116}
{"substituent": "acetyl", "molecule": "CC(=O)C(O)C(=O)OCC(N)=O", "product": "CC(=O)C(O)C(=O)O[CH]C(N)=O + [H]", "bond_dissociation_enthalpy_ev": 4.132}
{"substituent": "mercapto", "molecule": "NC(=O)COC(=O)C(O)S", "product": "NC(=O)[CH]OC(=O)C(O)S + [H]", "bond_dissociation_enthalpy_ev": 4.132}
{"substituent": "hydroxy", "molecule": "NC(=O)COC(=O)C(O)O", "product": "NC(=O)[CH]OC(=O)C(O)O + [H]", "bond_dissociation_enthalpy_ev": 4.133}
{"substituent": "methoxy", "molecule": "COC(O)C(=O)OCC(N)=O", "product": "COC(O)C(=O)O[CH]C(N)=O + [H]", "bond_dissociation_enthalpy_ev": 4.136}
{"substituent": "formyl", "molecule": "NC(=O)COC(=O)C(O)C=O", "product": "NC(=O)[CH]OC(=O)C(O)C=O + [H]", "bond_dissociation_enthalpy_ev": 4.138}
{"substituent": "amino", "molecule": "NC(=O)COC(=O)C(N)O", "product": "NC(=O)[CH]OC(=O)C(N)O + [H]", "bond_dissociation_enthalpy_ev": 4.144}
{"substituent": "methoxycarbonyl", "molecule": "COC(=O)C(O)C(=O)OCC(N)=O", "product": "COC(=O)C(O)C(=O)O[CH]C(N)=O + [H]", "bond_dissociation_enthalpy_ev": 4.150}
{"substituent": "nitro", "molecule": "NC(=O)COC(=O)C(O)[N+](=O)[O-]", "product": "NC(=O)[CH]OC(=O)C(O)[N+](=O)[O-] + [H]", "bond_dissociation_enthalpy_ev": 4.151}
{"substituent": "cyano", "molecule": "N#CC(O)C(=O)OCC(N)=O", "product": "N#CC(O)C(=O)O[CH]C(N)=O + [H]", "bond_dissociation_enthalpy_ev": 4.157}
{"substituent": "methylsulfonyl", "molecule": "CS(=O)(=O)C(O)C(=O)OCC(N)=O", "product": "CS(=O)(=O)C(O)C(=O)O[CH]C(N)=O + [H]", "bond_dissociation_enthalpy_ev": 4.162}
{"substituent": "carboxy", "molecule": "NC(=O)COC(=O)C(O)C(=O)O", "product": "NC(=O)[CH]OC(=O)C(O)C(=O)O + [H]", "bond_dissociation_enthalpy_ev": 4.182}
{"substituent": "carbamoyl", "molecule": "NC(=O)COC(=O)C(O)C(N)=O", "product": "NC(=O)[CH]OC(=O)C(O)C(N)=O + [H]", "bond_dissociation_enthalpy_ev": 4.185}
{"substituent": "hydroxymethyl", "molecule": "NC(=O)COC(=O)C(O)CO", "product": "NC(=O)[CH]OC(=O)C(O)CO + [H]", "bond_dissociation_enthalpy_ev": 4.216}
{"substituent": "acetamido", "molecule": "CC(=O)NC(O)C(=O)OCC(N)=O", "product": "CC(=O)NC(O)C(=O)O[CH]C(N)=O + [H]", "bond_dissociation_enthalpy_ev": 4.218}

{"substituent": "isopropyl", "molecule": "CC(C)CNC(=O)NCC#N", "product": "CC(C)CNC(=O)N[CH]C#N + [H]", "bond_dissociation_enthalpy_ev": 3.645}
{"substituent": "amino", "molecule": "N#CCNC(=O)NCN", "product": "N#C[CH]NC(=O)NCN + [H]", "bond_dissociation_enthalpy_ev": 3.646}
{"substituent": "carbamoyl", "molecule": "N#CCNC(=O)NCC(N)=O", "product": "N#C[CH]NC(=O)NCC(N)=O + [H]", "bond_dissociation_enthalpy_ev": 3.646}
{"substituent": "cyclopropyl", "molecule": "N#CCNC(=O)NCC1CC1", "product": "N#C[CH]NC(=O)NCC1CC1 + [H]", "bond_dissociation_enthalpy_ev": 3.652}
{"substituent": "tert-butyl", "molecule": "CC(C)(C)CNC(=O)NCC#N", "product": "CC(C)(C)CNC(=O)N[CH]C#N + [H]", "bond_dissociation_enthalpy_ev": 3.654}
{"substituent": "formyl", "molecule": "N#CCNC(=O)NCC=O", "product": "N#C[CH]NC(=O)NCC=O + [H]", "bond_dissociation_enthalpy_ev": 3.668}
{"substituent": "ethynyl", "molecule": "C#CCNC(=O)NCC#N", "product": "C#CCNC(=O)N[CH]C#N + [H]", "bond_dissociation_enthalpy_ev": 3.669}
{"substituent": "vinyl", "molecule": "C=CCNC(=O)NCC#N", "product": "C=CCNC(=O)N[CH]C#N + [H]", "bond_dissociation_enthalpy_ev": 3.673}
{"substituent": "acetoxy", "molecule": "CC(=O)OCNC(=O)NCC#N", "product": "CC(=O)OCNC(=O)N[CH]C#N + [H]", "bond_dissociation_enthalpy_ev": 3.674}
{"substituent": "hydroxy", "molecule": "N#CCNC(=O)NCO", "product": "N#C[CH]NC(=O)NCO + [H]", "bond_dissociation_enthalpy_ev": 3.684}
{"substituent": "benzyl", "molecule": "N#CCNC(=O)NCCc1ccccc1", "product": "N#C[CH]NC(=O)NCCc1ccccc1 + [H]", "bond_dissociation_enthalpy_ev": 3.689}
{"substituent": "trifluoromethyl", "molecule": "N#CCNC(=O)NCC(F)(F)F", "product": "N#C[CH]NC(=O)NCC(F)(F)F + [H]", "bond_dissociation_enthalpy_ev": 3.691}
{"substituent": "bromo", "molecule": "N#CCNC(=O)NCBr", "product": "N#C[CH]NC(=O)NCBr + [H]", "bond_dissociation_enthalpy_ev": 3.694}
{"substituent": "fluoro", "molecule": "N#CCNC(=O)NCF", "product": "N#C[CH]NC(=O)NCF + [H]", "bond_dissociation_enthalpy_ev": 3.703}
{"substituent": "cyano", "molecule": "N#CCNC(=O)NCC#N", "product": "N#C[CH]NC(=O)NCC#N + [H]", "bond_dissociation_enthalpy_ev": 3.706}
{"substituent": "chloro", "molecule": "N#CCNC(=O)NCCl", "product": "N#C[CH]NC(=O)NCCl + [H]", "bond_dissociation_enthalpy_ev": 3.707}
{"substituent": "nitro", "molecule": "N#CCNC(=O)NC[N+](=O)[O-]", "product": "N#C[CH]NC(=O)NC[N+](=O)[O-] + [H]", "bond_dissociation_enthalpy_ev": 3.712}
{"substituent": "ethyl", "molecule": "CCCNC(=O)NCC#N", "product": "CCCNC(=O)N[CH]C#N + [H]", "bond_dissociation_enthalpy_ev": 3.720}
{"substituent": "methoxy", "molecule": "COCNC(=O)NCC#N", "product": "COCNC(=O)N[CH]C#N + [H]", "bond_dissociation_enthalpy_ev": 3.721}
{"substituent": "dimethylamino", "molecule": "CN(C)CNC(=O)NCC#N", "product": "CN(C)CNC(=O)N[CH]C#N + [H]", "bond_dissociation_enthalpy_ev": 3.771}

Loss of water

{"substituent": "H", "molecule": "CC(Cl)CO", "product": "C=C(C)Cl + O", "reaction_enthalpy_ev": 0.408}
{"substituent": "benzyl", "molecule": "OCC(Cl)CCc1ccccc1", "product": "C=C(Cl)CCc1ccccc1 + O", "reaction_enthalpy_ev": 0.422}
{"substituent": "propynyl", "molecule": "CC#CCC(Cl)CO", "product": "C=C(Cl)CC#CC + O", "reaction_enthalpy_ev": 0.433}
{"substituent": "4-fluorophenyl", "molecule": "OCC(Cl)Cc1ccc(F)cc1", "product": "C=C(Cl)Cc1ccc(F)cc1 + O", "reaction_enthalpy_ev": 0.436}
{"substituent": "amino", "molecule": "NCC(Cl)CO", "product": "C=C(Cl)CN + O", "reaction_enthalpy_ev": 0.439}
{"substituent": "hydroxy", "molecule": "OCC(Cl)CO", "product": "C=C(Cl)CO + O", "reaction_enthalpy_ev": 0.455}